## Conformers, computed (isolated molecules, atoms numbered as in the SMILES, hydrogens last, machine-learned potential, ±0.004 eV)

### Cc1cccc(/N=C/[C@H]2S[C@@H]3SCCC[C@H]3S2)c1

conformer	shape	relative energy (eV)
1	C5-C6-N7-C8 45°; N7-C8-C9-S10 122°; S10 on C11 equatorial; S17 on C16 equatorial	0.000
2	C5-C6-N7-C8 135°; N7-C8-C9-S10 -98°; S10 on C11 equatorial; S17 on C16 equatorial	0.084
3	C5-C6-N7-C8 -135°; N7-C8-C9-S10 -96°; S10 on C11 equatorial; S17 on C16 equatorial	0.106
4	C5-C6-N7-C8 -132°; N7-C8-C9-S10 -94°; S10 on C11 equatorial; S17 on C16 equatorial	0.107
5	C5-C6-N7-C8 46°; N7-C8-C9-S10 122°	0.223

### CC#CN1C[C@H]1N(C)C

conformer	shape	relative energy (eV)
1	C5-C6-N7-C8 147°	0.000
2	C5-C6-N7-C8 153°	0.057
3	C5-C6-N7-C8 10°	0.118
4	C5-C6-N7-C8 -124°	0.212